Tautomeric equilibria (computed, isolated molecules, 298.15 K, ±0.6 kcal/mol)

| tautomer A | tautomer B | ΔH (A to B) (kcal/mol) | ΔG (A to B) (kcal/mol) |
| --- | --- | --- | --- |
| NCc1ccc2[nH]c(CN)nc2c1 | NCc1ccc2nc(CN)[nH]c2c1 | -0.1 | -0.1 |
| NCc1ccc2[nH]c(N)nc2c1 | NCc1ccc2nc(N)[nH]c2c1 | -0.2 | -0.1 |
| N=c1[nH]c2ccc(CN)cc2[nH]1 | NCc1ccc2nc(N)[nH]c2c1 | -6.2 | -5.7 |
| NCc1ccc2[nH]c([N+](=O)[O-])nc2c1 | NCc1ccc2nc([N+](=O)[O-])[nH]c2c1 | -0.3 | -0.3 |
| NCc1nc2cc(-c3ccccc3)ccc2[nH]1 | NCc1nc2ccc(-c3ccccc3)cc2[nH]1 | -0.1 | -0.2 |
| NCc1nc2cc(C(F)(F)F)ccc2[nH]1 | NCc1nc2ccc(C(F)(F)F)cc2[nH]1 | 0.0 | 0.0 |
| NCc1nc2cc(Cc3ccccc3)ccc2[nH]1 | NCc1nc2ccc(Cc3ccccc3)cc2[nH]1 | 0.1 | 0.0 |
| NCc1nc2cc(Cl)ccc2[nH]1 | NCc1nc2ccc(Cl)cc2[nH]1 | -0.1 | -0.1 |
| NCc1nc2c([nH]1)=CC(=S)CC=2 | NCc1nc2ccc(S)cc2[nH]1 | -26.2 | -26.6 |
| NCC1=NC2=CCC(S)=CC2=N1 | NCc1nc2ccc(S)cc2[nH]1 | -29.2 | -28.5 |
| NCc1nc2c([nH]1)C=CC(=S)C2 | NCc1nc2ccc(S)cc2[nH]1 | -20.0 | -20.5 |
| NCC1=NC2=CCC(=S)CC2=N1 | NCc1nc2ccc(S)cc2[nH]1 | -37.0 | -37.2 |
| NCc1nc2cc([N+](=O)[O-])ccc2[nH]1 | NCc1nc2ccc([N+](=O)[O-])cc2[nH]1 | -0.1 | -0.1 |
| N=C1C=Cc2[nH]c(C(=O)O)nc2C1 | Nc1ccc2nc(C(=O)O)[nH]c2c1 | -21.0 | -20.6 |
| Nc1ccc2[nH]c(C(=O)O)nc2c1 | Nc1ccc2nc(C(=O)O)[nH]c2c1 | -0.8 | -0.8 |
| N=C1CC=C2N=C(C(=O)O)N=C2C1 | Nc1ccc2nc(C(=O)O)[nH]c2c1 | -41.1 | -40.5 |
| NC1=CC2=NC(C(=O)O)=NC2=CC1 | Nc1ccc2nc(C(=O)O)[nH]c2c1 | -31.7 | -31.2 |
| Nc1ccc2[nH]c(CO)nc2c1 | Nc1ccc2nc(CO)[nH]c2c1 | -0.4 | -0.5 |
| Nc1ccc2c(c1)NC(=Cc1ccccc1)N2 | Nc1ccc2nc(Cc3ccccc3)[nH]c2c1 | -16.6 | -16.3 |
| Nc1ccc2[nH]c(Cc3ccccc3)nc2c1 | Nc1ccc2nc(Cc3ccccc3)[nH]c2c1 | -0.4 | -0.3 |